Geometry, computed (isolated molecules, Å, at the energy minimum)

27
C11H12O4
C -2.19 0.10 0.60
C -0.94 1.52 -0.77
H -1.85 1.63 -1.35
C -0.65 -1.77 -0.21
H 1.24 -3.02 2.02
C 3.29 1.44 0.76
C -3.01 -1.63 -0.97
O -0.83 -2.11 2.19
H -3.11 0.62 0.31
H 4.64 2.18 -0.85
H 3.93 1.17 1.58
O 1.03 -2.76 1.11
H 0.10 -1.07 -0.58
O 2.61 2.16 -1.24
H 0.28 2.40 -2.21
C 0.24 1.93 -1.24
H -2.23 -0.15 1.65
H -2.89 -2.54 -1.54
C 1.50 1.78 -0.54
C 1.86 1.34 0.70
O -1.07 0.98 0.46
C 3.68 1.94 -0.44
C -0.20 -2.21 1.16
H -0.62 -2.64 -0.86
H 1.19 1.00 1.47
H -3.97 -1.14 -1.01
C -2.01 -1.14 -0.23

Structure: C=C(CO/C=C\c1ccco1)CC(=O)O

25
C10H9F3O2S
C 0.49 1.55 1.66
H 0.02 2.18 2.39
H -0.69 -0.93 0.16
C 1.51 0.62 2.11
O 0.58 1.00 -0.65
H 3.52 -1.13 4.42
H 0.39 0.69 -2.63
H -2.19 -1.74 -0.58
F -4.05 -0.81 -1.95
C -1.42 -0.99 -0.63
F -3.73 -0.60 -4.07
H 2.31 -0.31 0.34
C 2.33 -0.24 1.41
C 3.18 -0.99 2.25
C 0.05 1.69 0.40
H 3.89 -1.72 1.89
C -0.25 0.93 -1.78
O -2.12 -0.05 -2.76
C -1.30 -0.13 -1.64
C 3.01 -0.71 3.58
H -0.74 2.39 0.15
C -3.15 -0.90 -2.93
H -0.73 1.89 -1.97
S 1.81 0.49 3.81
F -2.75 -2.17 -2.98

Structure: C=C(CO/C=C\c1cccs1)OC(F)(F)F

32
C15H14O2S
C 0.82 -2.79 3.44
H 1.15 3.83 -4.75
C 1.13 -4.73 4.95
C -0.43 1.41 -3.02
H -0.99 2.35 0.68
H 1.62 -1.43 4.91
C -0.86 2.14 -0.36
C 0.37 3.15 -4.45
H -2.41 0.70 -3.37
H -1.09 2.90 -1.09
H -0.12 -0.28 3.48
C 1.51 -3.55 5.53
O -0.27 0.23 1.54
H 0.59 -2.35 1.31
H -1.01 3.83 -5.95
H 1.91 -3.48 6.53
H 0.96 -0.48 0.05
C -0.42 0.94 -0.72
C 0.04 -0.68 2.49
C 0.48 -1.93 2.30
C -0.08 -0.18 0.21
C -1.85 2.27 -4.74
C 1.34 -2.44 4.66
S 0.56 -4.49 3.36
H 1.17 -5.72 5.37
H -2.80 2.26 -5.27
H -0.71 -1.05 -0.02
O -0.21 0.50 -2.00
H 1.52 2.26 -2.85
C 0.58 2.28 -3.39
C -1.65 1.39 -3.68
C -0.85 3.15 -5.13

Structure: C=C(CO/C=C/c1cccs1)Oc1ccccc1

28
C13H12OS2
C 2.07 1.53 0.67
H 1.89 -1.26 0.07
C -5.12 -0.93 -1.79
C -5.31 -1.65 -0.65
C 2.34 2.78 1.06
H 4.08 -2.71 0.20
C -3.87 -0.24 -1.79
C 2.86 -0.87 0.33
C -3.14 -0.45 -0.66
C 4.04 -1.65 0.42
C -1.13 -0.18 0.74
H -1.50 -0.86 1.50
C 0.70 1.18 0.17
H -6.15 -2.27 -0.39
H 1.57 3.54 1.04
H 0.76 0.71 -0.81
H -1.44 0.78 -1.11
S 4.71 0.72 1.08
H 6.13 -1.26 0.96
C 3.06 0.45 0.67
S -3.98 -1.51 0.42
H -3.53 0.39 -2.60
O 0.09 0.28 1.09
C -1.83 0.10 -0.36
H 3.32 3.07 1.41
H -5.83 -0.88 -2.60
H 0.09 2.09 0.09
C 5.12 -0.92 0.81

Structure: C=C(CO/C=C/c1cccs1)c1cccs1